One bond to hydrogen stretched or pressed, calculated positions (Å) and forces (kcal/mol/Å, ±0.2). Atoms in the order of the SMILES, hydrogens last

molecule,bond,relaxed length (Å),length (Å),"force on H, away from its neighbour (kcal/mol/Å)",energy above the relaxed shape (kcal/mol)
COc1ccc([C@@H]2CC[C@@H](C#N)CC2)cc1,C15–H32,1.083,0.996,89.0,3.6
OCCc1nccc(C(F)(F)F)n1,O1–H14,0.962,0.846,207.0,10.5
C=CCC(=O)/C=C/[C@H](O)C=C,C11–H23,1.081,0.994,89.8,3.6
C=C/C=N/C(=O)CS,C7–H14,1.085,1.303,-93.9,12.5
C#C[C@H](C=C)C[C@@H](C=C)C1CC1,C11–H25,1.079,1.295,-95.4,12.6
C#C[C@H](C=C)C[C@@H](C=C)[N+](=O)[O-],C4–H15,1.084,0.997,88.4,3.5

COc1ccc([C@@H]2CC[C@@H](C#N)CC2)cc1

atom x y z Fx Fy Fz
C1 -3.254 2.016 -4.156 0.2 -0.3 -0.7
O2 -2.354 0.934 -4.028 -0.2 -0.1 -0.4
C3 -1.747 0.779 -2.822 -0.2 -0.2 -0.4
C4 -0.873 -0.305 -2.716 0.2 0.3 0.8
C5 -0.206 -0.545 -1.529 1.0 -1.0 0.0
C6 -0.383 0.282 -0.412 -1.0 -0.6 -2.8
C7 0.344 0.021 0.881 0.3 0.7 0.4
C8 1.864 0.118 0.715 -0.2 0.0 -0.2
C9 2.592 -0.113 2.033 -0.5 -0.1 0.2
C10 2.203 -1.468 2.634 0.0 -0.2 0.1
C11 2.890 -1.682 3.911 0.3 -0.1 0.6
N12 3.419 -1.827 4.929 -0.3 0.0 -0.7
C13 0.684 -1.571 2.815 0.3 -0.1 -0.5
C14 -0.029 -1.333 1.489 -0.9 0.1 0.7
C15 -1.258 1.353 -0.538 13.1 -52.3 -66.2
C16 -1.942 1.612 -1.727 0.8 -1.0 -0.7
H17 -2.750 2.971 -3.993 0.0 0.1 0.0
H18 -3.629 1.974 -5.173 0.1 0.1 0.4
H19 -4.086 1.922 -3.457 -0.2 0.1 0.3
H20 -0.734 -0.943 -3.577 0.0 -0.2 -0.2
H21 0.468 -1.392 -1.472 -0.4 0.4 -0.3
H22 0.039 0.797 1.592 0.2 -0.1 0.1
H23 2.192 -0.626 -0.017 0.0 0.0 0.0
H24 2.128 1.096 0.311 0.0 0.0 -0.1
H25 3.670 -0.067 1.891 0.6 0.0 -0.1
H26 2.328 0.672 2.747 -0.1 0.1 0.1
H27 2.530 -2.260 1.954 -0.1 0.1 0.2
H28 0.370 -0.823 3.546 -0.1 0.3 0.2
H29 0.426 -2.548 3.224 0.0 -0.1 -0.1
H30 0.234 -2.128 0.785 0.2 -0.3 -0.2
H31 -1.110 -1.386 1.633 0.5 0.0 -0.1
H32 -1.403 1.958 0.240 -13.1 54.0 69.5
H33 -2.611 2.457 -1.779 -0.2 0.2 0.1

OCCc1nccc(C(F)(F)F)n1

atom x y z Fx Fy Fz
O1 -0.628 0.364 2.811 -168.1 -12.7 113.9
C2 -1.730 0.626 1.967 -3.4 -0.2 2.5
C3 -1.925 -0.445 0.907 -0.5 0.0 -0.2
C4 -0.848 -0.484 -0.136 1.9 0.4 -0.6
N5 -1.110 -1.177 -1.255 -0.5 -0.3 0.1
C6 -0.154 -1.219 -2.174 0.3 0.6 0.2
C7 1.074 -0.583 -2.013 -0.1 0.0 0.7
C8 1.238 0.097 -0.825 -1.2 -0.3 0.3
C9 2.509 0.847 -0.499 0.7 0.3 0.0
F10 3.452 0.619 -1.417 -0.2 0.1 0.0
F11 2.994 0.481 0.684 0.0 -0.1 0.0
F12 2.290 2.161 -0.461 -0.2 -0.2 0.0
N13 0.296 0.158 0.115 -0.8 -0.1 0.2
H14 0.058 0.421 2.319 170.7 13.3 -116.4
H15 -1.633 1.606 1.491 0.7 -0.3 0.5
H16 -2.608 0.653 2.609 0.4 0.1 -0.9
H17 -2.878 -0.309 0.393 0.3 0.1 0.4
H18 -1.964 -1.424 1.388 -0.1 -0.2 0.0
H19 -0.373 -1.777 -3.074 -0.2 -0.4 -0.2
H20 1.847 -0.623 -2.763 0.2 -0.1 -0.4

C=CCC(=O)/C=C/[C@H](O)C=C

atom x y z Fx Fy Fz
C1 2.865 2.487 -2.998 0.1 0.0 -0.3
C2 2.013 1.465 -2.957 -0.3 0.0 -0.2
C3 0.825 1.414 -2.055 0.5 -0.1 -0.2
C4 0.713 0.127 -1.262 -0.5 0.5 0.1
O5 1.471 -0.805 -1.432 0.4 -0.6 -0.1
C6 -0.401 0.084 -0.279 -0.4 -0.9 0.8
C7 -0.601 -0.998 0.475 0.5 0.7 -1.4
C8 -1.681 -1.132 1.498 0.0 0.0 0.6
O9 -2.498 0.028 1.451 -0.2 0.4 -0.4
C10 -1.091 -1.315 2.867 -1.2 -0.8 -1.4
C11 -1.302 -2.394 3.619 -35.1 7.5 -78.7
H12 3.708 2.488 -3.674 -0.1 0.0 0.2
H13 2.742 3.349 -2.356 0.0 -0.1 0.0
H14 2.167 0.607 -3.599 0.0 0.0 0.2
H15 0.824 2.254 -1.357 0.0 0.4 0.3
H16 -0.105 1.502 -2.628 -0.2 -0.1 -0.2
H17 -1.048 0.945 -0.187 0.0 0.1 -0.2
H18 0.063 -1.847 0.360 0.0 0.1 0.2
H19 -2.273 -2.024 1.255 0.3 0.2 0.1
H20 -3.133 -0.036 2.168 0.0 -0.1 0.2
H21 -0.478 -0.496 3.226 0.0 0.0 0.0
H22 -1.913 -3.212 3.262 -0.4 0.7 -1.4
H23 -0.900 -2.483 4.524 36.4 -8.0 81.7

C=C/C=N/C(=O)CS

atom x y z Fx Fy Fz
C1 -2.389 2.089 -0.436 -0.8 0.4 0.2
C2 -1.114 1.709 -0.565 0.9 -0.1 -0.2
C3 -0.568 0.630 0.238 -0.7 -0.6 0.6
N4 0.645 0.246 0.110 1.2 -0.4 -1.2
C5 1.061 -0.777 0.995 -0.3 -4.0 6.9
O6 0.785 -0.791 2.172 -0.3 1.2 -1.7
C7 1.942 -1.809 0.342 17.8 -59.3 53.8
S8 1.105 -2.645 -1.033 0.8 -1.8 2.4
H9 -3.044 1.600 0.272 0.0 -0.1 -0.2
H10 -2.804 2.893 -1.026 0.2 -0.2 0.1
H11 -0.443 2.185 -1.266 0.1 0.0 0.0
H12 -1.236 0.148 0.958 0.3 0.3 -0.2
H13 2.856 -1.340 -0.015 1.7 -2.5 2.2
H14 2.235 -2.727 1.219 -20.9 66.6 -62.8
H15 1.021 -1.565 -1.818 0.2 0.5 0.0

C#C[C@H](C=C)C[C@@H](C=C)C1CC1

atom x y z Fx Fy Fz
C1 -2.436 -0.248 -2.003 0.1 0.1 0.4
C2 -1.996 -0.389 -0.889 0.2 0.0 -0.2
C3 -1.445 -0.531 0.459 -0.7 -0.3 -0.1
C4 -2.513 -0.593 1.521 0.6 0.2 0.0
C5 -3.823 -0.463 1.325 -0.5 0.0 0.1
C6 -0.462 0.610 0.774 0.5 0.0 0.8
C7 0.748 0.690 -0.166 -1.4 -0.3 -0.4
C8 1.507 1.954 0.133 0.3 0.2 0.0
C9 2.795 2.040 0.461 -0.2 0.6 0.2
C10 1.601 -0.550 -0.091 0.2 -2.1 2.5
C11 1.312 -1.714 -1.000 13.0 -78.4 32.0
C12 2.534 -0.869 -1.223 0.9 -3.4 0.8
H13 -2.827 -0.130 -2.983 -0.1 -0.1 -0.2
H14 -0.887 -1.470 0.492 0.2 -0.2 -0.1
H15 -2.134 -0.743 2.526 0.0 0.0 0.1
H16 -4.231 -0.313 0.336 0.0 0.0 0.0
H17 -4.511 -0.509 2.156 0.1 0.0 -0.2
H18 -1.012 1.553 0.747 0.0 0.1 -0.2
H19 -0.103 0.479 1.799 -0.1 0.0 -0.4
H20 0.361 0.771 -1.189 0.1 0.2 0.2
H21 0.919 2.866 0.082 0.2 -0.4 -0.1
H22 3.426 1.165 0.522 0.2 -0.2 -0.1
H23 3.249 2.998 0.670 -0.1 -0.4 0.0
H24 1.957 -0.798 0.902 0.2 0.4 -0.3
H25 1.479 -2.910 -0.533 -13.3 87.8 -35.0
H26 0.493 -1.605 -1.697 -0.2 -4.4 1.2
H27 3.496 -1.298 -0.988 0.1 0.5 0.0
H28 2.530 -0.192 -2.064 -0.3 -0.1 -0.9

C#C[C@H](C=C)C[C@@H](C=C)[N+](=O)[O-]

atom x y z Fx Fy Fz
C1 1.841 1.751 -1.452 0.2 0.4 -0.6
C2 1.489 1.162 -0.462 -0.6 -0.2 0.7
C3 1.032 0.420 0.713 1.2 1.0 -1.8
C4 2.147 -0.295 1.434 22.8 39.1 -70.8
C5 3.413 -0.356 1.036 1.6 0.7 -1.9
C6 -0.059 -0.591 0.321 -0.1 -0.9 0.6
C7 -1.301 0.051 -0.274 0.6 0.9 -0.7
C8 -2.344 -0.954 -0.644 -0.1 0.0 -0.3
C9 -2.805 -1.080 -1.886 0.0 -0.4 0.3
N10 -1.897 0.989 0.753 -0.2 -1.1 0.5
O11 -2.132 0.525 1.860 0.1 -0.1 0.1
O12 -2.110 2.139 0.411 -0.1 1.0 -0.4
H13 2.155 2.287 -2.313 0.0 0.0 0.0
H14 0.593 1.136 1.416 -0.1 0.2 0.1
H15 1.863 -0.758 2.270 -25.0 -41.1 74.2
H16 4.147 -0.903 1.611 -0.6 0.3 -0.1
H17 3.743 0.141 0.135 0.5 0.0 0.0
H18 0.342 -1.280 -0.423 0.1 0.1 0.1
H19 -0.346 -1.171 1.200 0.0 0.3 -0.4
H20 -1.053 0.692 -1.117 -0.2 -0.3 0.4
H21 -2.695 -1.595 0.155 -0.1 -0.1 0.0
H22 -2.457 -0.435 -2.682 0.0 0.1 -0.2
H23 -3.536 -1.834 -2.137 0.0 0.2 0.1